## Calculated bond strengths (gas phase, 298.15 K, some bonds left out, ±1.9 kJ/mol)

### CC(=O)OC1CCCC(CN)C1

bond,radicals formed,bond dissociation enthalpy (kJ/mol)
C-C,CC(=O)OC1C[CH]CCC1 + [CH2]N,341.4
C-N,[CH2]C1CCCC(OC(C)=O)C1 + [NH2],358.6
C-O,CC([O])=O + NCC1C[CH]CCC1,381.0
C-H,CC(=O)OC1CCCC([CH]N)C1 + [H],386.1
C-C,[CH3] + NCC1CCCC(O[C]=O)C1,391.3
C-H,CC(=O)OC1CCC[C](CN)C1 + [H],408.2
C-H,CC(=O)OC1C[CH]CC(CN)C1 + [H],414.2
N-H,CC(=O)OC1CCCC(C[NH])C1 + [H],416.0
C-H,CC(=O)O[C]1CCCC(CN)C1 + [H],416.1
C-H,CC(=O)OC1CC[CH]C(CN)C1 + [H],417.1
C-H,CC(=O)OC1[CH]CCC(CN)C1 + [H],419.7
C-H,CC(=O)OC1[CH]C(CN)CCC1 + [H],421.3
C-O,C[C]=O + NCC1CCCC([O])C1,422.4
C-H,[CH2]C(=O)OC1CCCC(CN)C1 + [H],423.8

### N#CCCCCO

bond,radicals formed,bond dissociation enthalpy (kJ/mol)
C-C,[CH2]C#N + [CH2]CCO,351.6
C-C,[CH2]CCC#N + [CH2]O,364.7
C-C,[CH2]CC#N + [CH2]CO,382.4
C-H,N#C[CH]CCCO + [H],387.6
C-O,[CH2]CCCC#N + [OH],394.9
C-H,N#CCCC[CH]O + [H],397.2
C-H,N#CC[CH]CCO + [H],414.9
C-H,N#CCC[CH]CO + [H],419.0
O-H,N#CCCCC[O] + [H],439.7
C-C,[C]#N + [CH2]CCCO,510.6

### Sc1cccc(CCC2CC2)c1

bond,radicals formed,bond dissociation enthalpy (kJ/mol)
C-C,[CH2]c1cccc(S)c1 + [CH2]C1CC1,314.1
S-H,[S]c1cccc(CCC2CC2)c1 + [H],335.6
C-S,[SH] + [c]1cccc(CCC2CC2)c1,367.1
C-H,Sc1cccc([CH]CC2CC2)c1 + [H],369.7
C-H,Sc1cccc(C[CH]C2CC2)c1 + [H],407.5
C-C,[CH2]Cc1cccc(S)c1 + [CH]1CC1,415.2
C-C,Sc1c[c]ccc1 + [CH2]CC1CC1,432.2
C-H,Sc1cccc(CC[C]2CC2)c1 + [H],444.2
C-H,Sc1cccc(CCC2[CH]C2)c1 + [H],455.0
C-H,Sc1c[c]cc(CCC2CC2)c1 + [H],470.2
C-H,Sc1[c]c(CCC2CC2)ccc1 + [H],471.3
C-H,Sc1[c]ccc(CCC2CC2)c1 + [H],473.0
C-H,Sc1cc[c]c(CCC2CC2)c1 + [H],473.5

### CC(O)C(O)[SiH3]

bond,radicals formed,bond dissociation enthalpy (kJ/mol)
C-Si,CC(O)[CH]O + [SiH3],326.2
C-C,C[CH]O + O[CH][SiH3],328.9
C-C,[CH3] + O[CH]C(O)[SiH3],361.6
C-H,CC(O)[C](O)[SiH3] + [H],370.0
C-O,CC(O)[CH][SiH3] + [OH],373.1
C-H,C[C](O)C(O)[SiH3] + [H],384.0
Si-H,CC(O)C(O)[SiH2] + [H],387.8
C-O,C[CH]C(O)[SiH3] + [OH],396.7
O-H,CC(O)C([O])[SiH3] + [H],403.5
C-H,[CH2]C(O)C(O)[SiH3] + [H],425.8
O-H,CC([O])C(O)[SiH3] + [H],443.1

### C=CCCC(Br)OC

bond,radicals formed,bond dissociation enthalpy (kJ/mol)
C-Br,C=CCC[CH]OC + [Br],298.0
C-C,[CH2]C=C + [CH2]C(Br)OC,308.7
C-O,C=CCCC([O])Br + [CH3],352.8
C-H,C=C[CH]CC(Br)OC + [H],359.5
C-O,C=CCC[CH]Br + C[O],374.2
C-C,[CH2]CC=C + CO[CH]Br,378.5
C-H,C=CCC[C](Br)OC + [H],404.0
C-H,[CH2]OC(Br)CCC=C + [H],411.8
C-C,[CH]=C + [CH2]CC(Br)OC,422.5
C-H,C=[C]CCC(Br)OC + [H],451.2
C-H,[CH]=CCCC(Br)OC + [H],467.1

### CN(C=O)CO

bond,radicals formed,bond dissociation enthalpy (kJ/mol)
C-O,[CH2]N(C)C=O + [OH],382.4
C-N,[CH3] + O=C[N]CO,390.0
C-H,[CH2]N(C=O)CO + [H],393.9
C-N,C[N]CO + [CH]=O,395.7
C-N,C[N]C=O + [CH2]O,395.9
C-H,CN([C]=O)CO + [H],397.7
C-H,CN([CH]O)C=O + [H],405.2
O-H,CN(C=O)C[O] + [H],448.6

### CN(CCO)C(=O)CC#N

bond,radicals formed,bond dissociation enthalpy (kJ/mol)
C-C,CN([C]=O)CCO + [CH2]C#N,324.5
C-C,[CH2]N(C)C(=O)CC#N + [CH2]O,339.4
C-N,[CH3] + N#CCC(=O)[N]CCO,376.0
C-N,C[N]C(=O)CC#N + [CH2]CO,385.9
C-H,CN(C[CH]O)C(=O)CC#N + [H],385.9
C-H,CN(CCO)C(=O)[CH]C#N + [H],387.5
C-N,C[N]CCO + N#CC[C]=O,387.9
C-H,[CH2]N(CCO)C(=O)CC#N + [H],390.4
C-H,CN([CH]CO)C(=O)CC#N + [H],395.7
C-O,[CH2]CN(C)C(=O)CC#N + [OH],402.2
O-H,CN(CC[O])C(=O)CC#N + [H],445.2
C-C,[CH2]C(=O)N(C)CCO + [C]#N,480.3